Computed geometry and vibrations (isolated molecules, Å, at the energy minimum):

Nc1cnc2ncncc2c1C(=O)[C@@H]1CC[C@H]2CNS[C@H]2NC1, C15H18N6OS

41
Nc1cnc2ncncc2c1C(=O)[C@@H]1CC[C@H]2CNS[C@H]2NC1
H -4.868 -1.713 0.235
C 2.410 3.171 -1.552
S -2.582 -4.375 0.003
H 1.170 -1.885 -0.896
H -3.720 -2.009 -1.088
C 2.006 2.670 -3.723
H -2.353 -0.164 -0.430
H -1.074 -3.102 1.405
N 1.697 1.375 -3.484
O 1.873 -0.185 1.848
H -3.050 -2.003 1.879
H 1.962 2.984 -4.757
H 2.689 1.287 2.787
H -0.587 -3.219 -1.180
H -3.080 0.235 1.113
N 2.858 4.103 -0.653
C -1.666 -2.875 0.510
C 0.191 -0.309 0.194
C 2.976 3.726 0.581
C -0.950 -0.050 1.195
N 2.878 2.201 2.412
C -3.953 -2.235 -0.046
N -4.155 -3.677 0.077
C 1.713 1.000 -2.223
C 2.641 2.426 1.101
C -2.331 -0.400 0.636
H -4.529 -3.875 0.999
H -0.748 -0.592 2.122
H -0.931 1.013 1.447
H 3.140 2.961 3.008
H 3.354 4.463 1.285
C 1.452 0.285 0.796
H -0.076 0.206 -0.727
C -2.761 -1.850 0.833
N 2.379 3.569 -2.841
N -0.801 -2.438 -0.578
H 1.510 -0.047 -2.037
C 2.019 1.876 -1.156
C 0.416 -1.790 -0.112
C 2.059 1.509 0.228
H 0.821 -2.267 0.790

Harmonic vibrations (cm^-1): 22, 31, 38, 66, 88, 102, 141, 145, 168, 173, 204, 220, 246, 269, 285, 307, 324, 341, 369, 394, 408, 420, 439, 472, 486, 489, 499, 552, 556, 560, 569, 609, 628, 674, 690, 696, 712, 757, 773, 786, 807, 831, 837, 865, 881, 904, 919, 935, 946, 949, 976, 990, 1000, 1004, 1033, 1045, 1055, 1074, 1089, 1103, 1117, 1131, 1156, 1179, 1182, 1206, 1208, 1229, 1245, 1259, 1266, 1295, 1322, 1325, 1342, 1351, 1355, 1362, 1367, 1378, 1390, 1398, 1409, 1412, 1415, 1421, 1464, 1471, 1477, 1485, 1492, 1494, 1502, 1508, 1578, 1601, 1622, 1647, 1693, 2982, 2991, 3019, 3026, 3037, 3050, 3064, 3072, 3081, 3096, 3108, 3126, 3184, 3197, 3487, 3555, 3562, 3727
Zero-point energy: 9.055 eV
Entropy at 298.15 K (vibrations below 60 cm^-1 counted as 60): 594.1 J/(mol K)
Rotational constants (GHz): 0.501, 0.122, 0.109

CC(C)[C@@H](CN)COc1ccccc1, C12H19NO

33
CC(C)[C@@H](CN)COc1ccccc1
C -0.299 1.144 1.260
C -0.126 3.643 0.942
H 1.299 -0.265 0.885
H 2.074 1.312 -0.343
H -0.178 -0.982 1.537
H -0.245 -3.155 -4.056
C 0.209 -0.225 0.852
C 0.252 2.275 0.378
C -0.268 -1.852 -2.366
H -2.159 2.056 1.825
H 1.093 -4.909 -2.917
H 0.274 3.759 1.952
C 1.228 -3.804 -1.083
C 0.075 -3.016 -3.033
H 1.215 -2.505 0.624
H -2.199 1.245 0.264
H -1.203 3.793 0.987
H 1.809 -4.561 -0.575
H 0.291 4.438 0.325
C 0.892 -2.636 -0.398
O -0.243 -0.486 -0.473
H -3.334 0.182 2.264
H 0.060 1.296 2.285
N -2.373 0.007 2.005
H 2.131 3.068 -0.333
C 1.766 2.197 0.212
H -0.850 -1.078 -2.845
C 0.141 -1.658 -1.044
H -0.202 2.170 -0.612
H -2.390 -0.800 1.395
C -1.831 1.165 1.292
C 0.827 -4.002 -2.395
H 2.263 2.182 1.185

Harmonic vibrations (cm^-1): 24, 41, 46, 78, 100, 132, 168, 217, 237, 244, 265, 277, 338, 375, 398, 420, 438, 448, 492, 516, 540, 621, 661, 703, 765, 801, 832, 838, 870, 887, 899, 930, 954, 972, 977, 979, 996, 1008, 1020, 1047, 1069, 1086, 1105, 1132, 1170, 1178, 1188, 1194, 1199, 1206, 1263, 1280, 1292, 1326, 1342, 1358, 1364, 1376, 1394, 1406, 1410, 1422, 1434, 1491, 1493, 1503, 1508, 1514, 1520, 1531, 1548, 1636, 1652, 1668, 3000, 3012, 3026, 3028, 3035, 3040, 3078, 3096, 3098, 3104, 3118, 3123, 3183, 3190, 3202, 3211, 3222, 3507, 3590
Zero-point energy: 7.977 eV
Entropy at 298.15 K (vibrations below 60 cm^-1 counted as 60): 504.3 J/(mol K)
Rotational constants (GHz): 1.265, 0.342, 0.311

N[C@@H]1CCC[C@@H](c2ccccc2)O1, C11H15NO

28
N[C@@H]1CCC[C@@H](c2ccccc2)O1
C -0.138 0.309 0.192
C 1.910 -0.713 -0.881
O -0.567 0.461 -1.160
H -0.742 -1.731 0.384
C -2.437 -0.459 0.815
C 3.452 -0.060 1.340
H -2.084 0.771 -2.385
H -2.737 -1.169 -1.195
C -1.934 0.795 -1.303
H 4.047 0.200 2.204
C -0.950 -0.782 0.885
C 2.111 0.303 1.287
C 3.254 -1.071 -0.832
H -3.153 2.337 -0.750
H -0.613 -0.874 1.919
N -2.168 2.111 -0.731
H -3.877 0.085 -0.721
H -2.641 0.441 1.396
H 3.697 -1.601 -1.664
H -1.679 2.812 -1.272
H 1.309 -0.953 -1.746
H 1.667 0.849 2.110
C 4.027 -0.751 0.278
C 1.328 -0.025 0.181
H 5.069 -1.033 0.315
H -0.290 1.253 0.722
H -3.026 -1.269 1.248
C -2.836 -0.236 -0.638

Harmonic vibrations (cm^-1): 26, 73, 109, 166, 199, 239, 275, 284, 326, 409, 419, 420, 485, 536, 539, 620, 627, 694, 711, 765, 806, 831, 861, 866, 891, 907, 927, 934, 989, 1002, 1005, 1018, 1024, 1050, 1062, 1081, 1091, 1104, 1144, 1172, 1186, 1195, 1227, 1243, 1260, 1294, 1319, 1340, 1353, 1371, 1382, 1391, 1401, 1405, 1431, 1478, 1486, 1486, 1500, 1533, 1633, 1645, 1655, 3020, 3025, 3036, 3040, 3046, 3082, 3086, 3098, 3165, 3179, 3190, 3203, 3211, 3511, 3602
Zero-point energy: 6.658 eV
Entropy at 298.15 K (vibrations below 60 cm^-1 counted as 60): 435.2 J/(mol K)
Rotational constants (GHz): 1.966, 0.445, 0.428

C(#Cc1nccnn1)/C=C/c1ncccn1, C11H7N5

23
C(#Cc1nccnn1)/C=C/c1ncccn1
C -2.078 -5.614 -1.153
C 0.696 0.314 0.013
C -0.061 1.377 0.335
C 2.298 4.081 0.739
N -2.844 -4.559 -0.899
C -0.917 -3.336 -0.707
C 0.114 4.872 1.146
N 1.829 2.862 0.498
H -1.135 1.294 0.416
H -2.594 -6.546 -1.335
N -0.084 -4.363 -0.959
C -0.336 -2.057 -0.453
N -0.385 3.659 0.909
C 1.470 5.146 1.073
H 3.370 4.209 0.661
H 1.770 0.427 -0.060
C 0.501 2.704 0.594
H 1.863 6.132 1.265
H -0.065 -6.374 -1.393
C 0.136 -0.964 -0.237
H -0.602 5.643 1.401
N -2.257 -3.392 -0.669
C -0.689 -5.515 -1.184

Harmonic vibrations (cm^-1): 20, 32, 35, 81, 113, 126, 173, 208, 261, 318, 370, 404, 422, 475, 510, 531, 537, 562, 640, 644, 684, 795, 800, 813, 817, 879, 892, 893, 996, 1003, 1005, 1006, 1009, 1009, 1057, 1078, 1094, 1104, 1114, 1170, 1212, 1233, 1307, 1312, 1327, 1346, 1385, 1443, 1462, 1470, 1564, 1584, 1603, 1618, 1668, 2282, 3176, 3180, 3181, 3188, 3208, 3211, 3223
Zero-point energy: 4.455 eV
Entropy at 298.15 K (vibrations below 60 cm^-1 counted as 60): 482.5 J/(mol K)
Rotational constants (GHz): 2.786, 0.148, 0.141

C(#Cc1nccnn1)/C=C\c1ncccn1, C11H7N5

23
C(#Cc1nccnn1)/C=C\c1ncccn1
C 0.337 -3.371 1.998
C 1.201 -1.963 -1.790
C 1.002 -0.728 -2.289
C -1.242 4.661 -0.455
N -0.984 2.303 0.814
C 0.437 0.385 -1.617
N -1.522 3.316 1.481
C 0.067 -2.057 1.641
C -1.656 4.484 0.863
H 0.118 -3.749 2.985
C -0.600 2.511 -0.456
N 0.336 -1.583 0.428
H -2.100 5.282 1.439
C 0.904 -4.174 1.019
H -0.375 -1.358 2.339
H 1.300 -0.547 -3.314
H -1.348 5.613 -0.959
H 1.146 -5.211 1.215
C -0.032 1.388 -1.129
C 0.884 -2.437 -0.442
H 1.645 -2.711 -2.431
N -0.703 3.667 -1.138
N 1.184 -3.724 -0.203

Harmonic vibrations (cm^-1): 12, 20, 25, 68, 114, 140, 194, 208, 322, 328, 371, 402, 426, 459, 518, 554, 555, 583, 637, 646, 743, 761, 784, 814, 818, 850, 872, 878, 994, 997, 1003, 1006, 1009, 1012, 1046, 1062, 1090, 1103, 1114, 1164, 1211, 1231, 1267, 1323, 1330, 1373, 1422, 1442, 1469, 1483, 1564, 1583, 1601, 1615, 1658, 2278, 3171, 3176, 3179, 3180, 3207, 3209, 3220
Zero-point energy: 4.457 eV
Entropy at 298.15 K (vibrations below 60 cm^-1 counted as 60): 479.5 J/(mol K)
Rotational constants (GHz): 1.297, 0.249, 0.209

COC(=O)c1cccc(/C=C/CC(=O)O)c1, C12H12O4

28
COC(=O)c1cccc(/C=C/CC(=O)O)c1
O -0.480 -0.566 -3.779
H 1.044 -1.475 -5.667
C -0.124 -0.145 -1.009
O -2.380 3.296 4.775
C 0.786 -2.391 -5.142
C -0.325 1.619 2.244
C 0.949 -0.836 1.023
H -0.802 0.498 -1.554
H 0.517 1.232 2.804
H -1.479 1.540 0.506
H -2.543 3.053 5.695
H 1.091 -0.743 2.090
H -1.987 2.982 2.328
C 0.074 0.033 0.359
H -0.257 -2.628 -5.333
H -0.481 3.645 2.923
C 1.621 -1.832 0.330
C 1.432 -1.990 -1.040
O -0.997 1.547 4.989
H 2.289 -2.496 0.860
O 1.013 -2.239 -3.738
C 0.291 -1.263 -3.166
C 0.552 -1.143 -1.707
C -0.640 1.115 1.048
H 1.429 -3.206 -5.454
C -1.085 2.733 2.885
H 1.950 -2.765 -1.584
C -1.459 2.427 4.313

Harmonic vibrations (cm^-1): 18, 31, 41, 52, 80, 109, 115, 161, 170, 207, 222, 257, 295, 327, 356, 407, 434, 477, 515, 529, 538, 636, 638, 666, 692, 697, 760, 813, 817, 835, 883, 918, 940, 949, 968, 992, 1004, 1016, 1030, 1110, 1116, 1141, 1158, 1186, 1190, 1213, 1220, 1236, 1291, 1312, 1328, 1331, 1343, 1353, 1417, 1457, 1468, 1483, 1496, 1509, 1524, 1631, 1654, 1715, 1778, 1819, 3030, 3066, 3107, 3142, 3148, 3179, 3180, 3187, 3192, 3202, 3224, 3770
Zero-point energy: 5.982 eV
Entropy at 298.15 K (vibrations below 60 cm^-1 counted as 60): 529.7 J/(mol K)
Rotational constants (GHz): 1.739, 0.166, 0.153